Calculated isomers (isolated molecules, 298.15 K)

C6H11O3P (±0.02 eV):

isomer: enthalpy above the lowest of these (eV)
- COC(=O)[P@H]CCC(C)=O: 1.006
- CC(=O)CC[P@H]OC(C)=O: 0.121
- C#CCCO[P@](C)(=O)OC: 0.000
- COCC(=O)C(=O)P(C)C: 1.969
- CP(C)C(=O)CC(=O)CO: 1.193
- CC(=O)CC[P@H]CC(=O)O: 0.449

C9H12N2S (±0.01 eV):

- N#C[C@]12CS[C@H]1CN[C@H]1C[C@@H]1C2: 0.524
- N#C[C@]12CS[C@H]1CN[C@@H]1C[C@@H]1C2: 0.000
- N#C[C@]12CS[C@@H]1CN[C@H]1C[C@H]1C2: 0.012
- N#C[C@]12CS[C@H]1CN[C@@H]1C[C@H]1C2: 0.557

C8H14O2S (±0.02 eV):

- C=C[C@H](OC/C=C/C)[S@@](C)=O: 3.258
- C=C[C@H](CCO)OC/C=C\S: 2.693
- CS[C@H]1CCCC[C@@H]1C(=O)O: 0.000
- C=C[C@H](OC)OC/C=C/SC: 3.001
- CS[C@H]1CCC[C@@H]1OC(C)=O: 0.417
- C=CCC[C@H](C=C)S(C)(=O)=O: 2.256
- COC(=O)[C@H]1CCC[C@@H]1SC: 0.640
- COC(=O)[C@H]1CCCC[C@@H]1S: 0.299
- C=C[C@H](O)C[C@H](C=C)[S@](C)=O: 2.781
- C=C[C@H](CC)OC(=O)CSC: 1.214
- CC(C)(C)[C@H]1COC(=O)[C@@H]1S: 0.446
- CC(=O)O[C@H]1CCCC[C@@H]1S: 0.117

C13H13F3O2 (±0.012 eV):

- C=C[C@H](OC/C=C/Oc1ccccc1)C(F)(F)F: 0.000
- C=C[C@H](OC/C=C\Oc1ccccc1)C(F)(F)F: 0.011

C12H14F3P (±0.011 eV):

- CP(C)C/C=C/c1ccc(C(F)(F)F)cc1: 0.000
- CP(C)C/C=C\c1ccc(C(F)(F)F)cc1: 0.072

C5H11NO4S (±0.02 eV):

- COCOC(=N)CS(C)(=O)=O: 1.418
- CC(=O)OCNCS(C)(=O)=O: 0.427
- CCOC(=O)NCS(C)(=O)=O: 0.015
- COC(=O)CNCS(C)(=O)=O: 0.714
- COCN(C=O)CS(C)(=O)=O: 1.040
- CCNC(=O)OCS(C)(=O)=O: 0.198
- CC(=O)NCCOS(C)(=O)=O: 0.000
- C[S@](=O)COC(=O)OCCN: 1.169

C8H13BrO2 (±0.009 eV):

- COC(=O)[C@H]1CCC[C@@H](Br)C1: 0.012
- COC(=O)[C@H]1CCC[C@H](Br)C1: 0.000

C15H20O2S (±0.03 eV):

- C=C[C@@H](C[C@@H](C=C)S(C)(=O)=O)c1ccc(C)cc1: 1.307
- O[C@H]1CCC[C@]2(Oc3ccccc3)CSCC[C@@H]12: 0.000
- C=C[C@H](Cc1ccccc1)C[C@@H](C=C)S(C)(=O)=O: 1.431